Relaxed molecules, calculated positions (Å). Atoms in no particular order

{"atoms": ["O", "H", "O", "C", "C", "H", "C", "N", "H", "H", "C", "H", "N", "C", "H", "H", "H", "H", "H"],
 "positions": [[-0.823, 2.365, 0.564], [-2.019, 0.342, 0.677], [-1.29, -1.474, -1.731], [0.103, 0.351, 0.839], [-1.177, -0.264, 0.343], [0.967, -1.967, -0.417], [-1.236, -0.393, -1.177], [-1.231, 0.785, -1.841], [2.038, 0.066, 1.633], [-1.274, -1.271, 0.741], [1.243, -0.547, 1.211], [2.128, -0.688, -0.76], [0.305, 1.607, 0.971], [1.754, -1.352, 0.017], [-0.556, 3.255, 0.8], [2.567, -2.006, 0.326], [-1.158, 1.654, -1.342], [-1.238, 0.764, -2.844], [0.898, -1.229, 1.991]]}

Bonds of each atom but hydrogen, with their lengths:
O1: N13 1.419, H15 0.959
O3: C7 1.216
C4: C5 1.504, C11 1.498, N13 1.279
C5: H2 1.090, C4 1.504, C7 1.527, H10 1.087
C7: O3 1.216, C5 1.527, N8 1.352
N8: C7 1.352, H17 1.005, H18 1.003
C11: C4 1.498, H9 1.089, C14 1.528, H19 1.092
N13: O1 1.419, C4 1.279
C14: H6 1.089, C11 1.528, H12 1.088, H16 1.088

Double bonds: O3=C7, C4=N13

C4=N13 Z: C5 and O1 on the same side

SMILES: CC/C(CC(N)=O)=N/O

Atoms in the order of the SMILES: C14, C11, C4, C5, C7, N8, O3, N13, O1

---

{"atoms": ["H", "H", "C", "O", "N", "O", "H", "O", "O", "B", "H", "O"],
 "positions": [[2.803, -1.709, 0.432], [-0.364, 2.168, -0.427], [-0.383, 1.15, -0.059], [0.739, 0.479, -0.459], [-1.656, 0.556, -0.646], [0.428, -1.487, 0.921], [-0.499, -1.417, 0.668], [-2.491, 1.338, -1.05], [-1.772, -0.663, -0.626], [1.21, -0.658, 0.185], [-0.554, 1.118, 1.018], [2.539, -0.875, 0.042]]}

Bonds of each atom but hydrogen, with their lengths:
C3: H2 1.083, O4 1.367, N5 1.522, H11 1.091
O4: C3 1.367, B10 1.389
N5: C3 1.522, O8 1.213, O9 1.225
O6: H7 0.963, B10 1.357
O8: N5 1.213
O9: N5 1.225
B10: O4 1.389, O6 1.357, O12 1.354
O12: H1 0.958, B10 1.354

Double bond: N5=O8

SMILES: O=[N+]([O-])COB(O)O

Atoms in the order of the SMILES: O8, N5, O9, C3, O4, B10, O6, O12

---

{"atoms": ["C", "C", "C", "C", "H", "H", "H", "N", "H", "O", "C", "N", "C", "H", "H", "N", "C", "H", "H", "C", "H", "C", "H", "C", "H"],
 "positions": [[-0.236, 1.471, 0.584], [-0.533, 0.509, 1.714], [-1.394, 1.546, -0.338], [0.246, -0.598, -1.991], [-1.496, -1.38, 2.276], [-0.363, -2.1, -3.398], [-0.175, 0.217, -2.562], [-2.273, 1.646, -1.084], [-2.2, -0.582, 0.774], [-1.761, 0.73, 2.394], [1.248, -2.738, -0.663], [0.052, 2.76, 1.197], [0.891, -0.366, -0.779], [1.646, -3.607, -0.155], [1.204, 1.743, -0.984], [0.624, -2.968, -1.82], [-1.589, -0.494, 1.663], [1.842, 1.06, 0.507], [0.212, 3.465, 0.487], [1.011, 1.014, -0.196], [1.927, -1.357, 0.832], [1.404, -1.474, -0.108], [-0.746, 3.057, 1.747], [0.138, -1.903, -2.46], [0.322, 0.352, 2.363]]}

Bonds of each atom but hydrogen, with their lengths:
C1: C2 1.513, C3 1.482, N12 1.456, C20 1.540
C2: C1 1.513, O10 1.421, C17 1.457, H25 1.085
C3: C1 1.482, N8 1.157
C4: H7 1.081, C13 1.392, C24 1.391
N8: C3 1.157
O10: C2 1.421, C17 1.436
C11: H14 1.082, N16 1.335, C22 1.389
N12: C1 1.456, H19 1.013, H23 1.014
C13: C4 1.392, C20 1.503, C22 1.393
N16: C11 1.335, C24 1.334
C17: C2 1.457, H5 1.081, H9 1.082, O10 1.436
C20: C1 1.540, C13 1.503, H15 1.091, H18 1.089
C22: C11 1.389, C13 1.393, H21 1.082
C24: C4 1.391, H6 1.082, N16 1.334

Triple bond: C3#N8
Aromatic bonds: C4:C13, C4:C24, C11:N16, C11:C22, C13:C22, N16:C24

SMILES: N#C[C@](N)(Cc1ccncc1)[C@@H]1CO1

Atoms in the order of the SMILES: N8, C3, C1, N12, C20, C13, C22, C11, N16, C24, C4, C2, C17, O10

---

{"atoms": ["H", "H", "C", "C", "H", "C", "H", "C", "H", "C", "H", "H", "C", "C", "C", "C", "N", "H", "H"],
 "positions": [[-1.13, -3.081, 2.203], [-2.278, 0.487, -0.333], [1.27, 0.011, -2.159], [-0.756, -1.656, 0.48], [-1.122, 0.767, 1.773], [-0.686, 1.266, 0.903], [-1.008, 2.307, 0.951], [-1.199, 0.623, -0.379], [1.288, 1.816, 1.751], [0.808, 1.2, 1.002], [2.646, 0.432, 0.338], [-0.915, -1.173, -1.538], [1.002, -0.511, -0.811], [1.57, 0.423, 0.233], [-0.518, -0.726, -0.625], [-0.955, -2.41, 1.399], [1.462, 0.429, -3.219], [1.503, -1.477, -0.739], [-0.981, 1.269, -1.232]]}

Bonds of each atom but hydrogen, with their lengths:
C3: C13 1.470, N17 1.156
C4: C15 1.464, C16 1.205
C6: H5 1.094, H7 1.091, C8 1.523, C10 1.499
C8: H2 1.089, C6 1.523, C15 1.531, H19 1.092
C10: C6 1.499, H9 1.082, C14 1.333
C13: C3 1.470, C14 1.512, C15 1.546, H18 1.091
C14: C10 1.333, H11 1.081, C13 1.512
C15: C4 1.464, C8 1.531, H12 1.091, C13 1.546
C16: H1 1.062, C4 1.205
N17: C3 1.156

Double bond: C10=C14
Triple bonds: C3#N17, C4#C16

SMILES: C#C[C@H]1CCC=C[C@@H]1C#N

Atoms in the order of the SMILES: C16, C4, C15, C8, C6, C10, C14, C13, C3, N17

---

{"atoms": ["H", "H", "C", "H", "H", "O", "C", "H", "C", "Br", "H", "H", "H", "H", "H", "N", "H", "C", "H", "C", "H", "N", "C"],
 "positions": [[1.449, 2.677, -0.06], [-2.012, -0.891, 1.604], [-0.723, -3.101, 1.644], [-0.729, -4.008, 1.045], [-1.007, 0.015, -0.941], [0.418, -1.921, -0.097], [0.932, 1.578, -1.847], [-1.655, -3.023, 2.2], [-0.48, -1.925, 0.735], [-0.754, 3.565, -0.708], [-2.027, 0.934, 0.161], [-0.112, 1.628, 1.492], [1.357, 2.381, -2.449], [0.016, 1.269, -2.35], [0.106, -3.172, 2.347], [1.851, 0.457, -1.829], [2.729, 0.702, -1.395], [0.097, 1.132, 0.543], [0.914, 0.43, 0.715], [-1.123, 0.333, 0.095], [1.465, -0.343, -1.337], [-1.301, -0.861, 0.899], [0.59, 2.147, -0.468]]}

Bonds of each atom but hydrogen, with their lengths:
C3: H4 1.087, H8 1.088, C9 1.506, H15 1.089
O6: C9 1.224
C7: H13 1.090, H14 1.090, N16 1.450, C23 1.530
C9: C3 1.506, O6 1.224, N22 1.354
Br10: C23 1.968
N16: C7 1.450, H17 1.010, H21 1.015
C18: H12 1.091, H19 1.091, C20 1.526, C23 1.515
C20: H5 1.090, H11 1.088, C18 1.526, N22 1.450
N22: H2 1.002, C9 1.354, C20 1.450
C23: H1 1.089, C7 1.530, Br10 1.968, C18 1.515

Double bond: O6=C9

C23 [C@H]: H1, Br10, C7 anticlockwise seen from C18

SMILES: CC(=O)NCC[C@H](Br)CN

Atoms in the order of the SMILES: C3, C9, O6, N22, C20, C18, C23, Br10, C7, N16

---

{"atoms": ["C", "C", "H", "N", "C", "H", "C", "H", "C", "H", "H", "C", "H", "C", "N", "C", "C", "C", "H", "H", "H", "H", "H", "Cl", "O", "H", "C", "O", "H", "H", "H"],
 "positions": [[0.295, 0.808, 1.631], [0.415, 2.233, -0.341], [-1.082, -0.038, -4.143], [-0.31, 1.646, 0.77], [-0.289, -2.032, 0.464], [-2.545, 0.576, 3.241], [-0.302, 0.105, -3.411], [-0.139, 3.108, -0.679], [-0.345, -1.359, 2.739], [-0.347, 0.585, 3.61], [0.733, -1.527, 2.737], [1.733, 0.453, -1.541], [2.747, -1.135, -2.587], [-0.416, 1.069, -2.417], [-2.039, 0.426, 2.381], [0.592, 1.25, -1.471], [-0.631, 0.145, 2.652], [0.842, -0.683, -3.453], [-0.772, -1.741, 3.665], [0.772, -2.259, 0.598], [-0.745, -2.781, -0.178], [1.386, 2.557, 0.027], [-0.376, -1.055, -0.016], [0.989, -1.898, -4.68], [-0.976, -2.085, 1.704], [-2.446, -0.385, 1.929], [1.866, -0.515, -2.531], [1.498, 0.585, 1.632], [2.509, 0.575, -0.798], [-1.315, 1.693, 0.841], [-1.306, 1.683, -2.378]]}

Bonds of each atom but hydrogen, with their lengths:
C1: N4 1.345, C17 1.530, O28 1.223
C2: N4 1.451, H8 1.089, C16 1.508, H22 1.088
N4: C1 1.345, C2 1.451, H30 1.009
C5: H20 1.093, H21 1.087, H23 1.092, O25 1.419
C7: H3 1.079, C14 1.389, C18 1.390
C9: H11 1.091, C17 1.533, H19 1.089, O25 1.413
C12: C16 1.394, C27 1.391, H29 1.081
C14: C7 1.389, C16 1.394, H31 1.082
N15: H6 1.009, C17 1.461, H26 1.014
C16: C2 1.508, C12 1.394, C14 1.394
C17: C1 1.530, C9 1.533, H10 1.092, N15 1.461
C18: C7 1.390, Cl24 1.733, C27 1.388
Cl24: C18 1.733
O25: C5 1.419, C9 1.413
C27: C12 1.391, H13 1.079, C18 1.388
O28: C1 1.223

Double bond: C1=O28
Aromatic bonds: C7:C14, C7:C18, C12:C16, C12:C27, C14:C16, C18:C27

C17 [C@H]: H10, N15, C1 anticlockwise seen from C9

SMILES: COC[C@H](N)C(=O)NCc1ccc(Cl)cc1

Atoms in the order of the SMILES: C5, O25, C9, C17, N15, C1, O28, N4, C2, C16, C12, C27, C18, Cl24, C7, C14